Enthalpies of isomers (computed, gas phase, 298.15 K)

C9H11ClN2O (±2 kJ/mol)

| isomer | relative enthalpy (kJ/mol) |
| --- | --- |
| NCCNC(=O)c1cccc(Cl)c1 | 0.3 |
| CCc1ccc(NC(=O)CCl)cn1 | 0.0 |

C9H14ClN2OPS (±1 kJ/mol)

| isomer | relative enthalpy (kJ/mol) |
| --- | --- |
| C[P@@](CCl)[C@@H]1SCC[C@@H]1Oc1ncc[nH]1 | 8.4 |
| C[P@@](CCl)[C@H]1SCC[C@H]1Oc1ncc[nH]1 | 8.5 |
| C[P@@](CCl)[C@H]1SCC[C@@H]1Oc1ncc[nH]1 | 0.0 |
| C[P@@](CCl)[C@@H]1SCC[C@H]1Oc1ncc[nH]1 | 0.0 |